Bond dissociation enthalpy by substituent (calculated, isolated molecules, 298.15 K, ±2 kJ/mol):

substituent,molecule,product,bond dissociation enthalpy (kJ/mol)
formyl,NC(CC=O)CCO,[NH]C(CC=O)CCO + [H],415.3
ethyl,CCCC(N)CCO,CCCC([NH])CCO + [H],416.9
dimethylamino,CN(C)CC(N)CCO,CN(C)CC([NH])CCO + [H],420.0
vinyl,C=CCC(N)CCO,C=CCC([NH])CCO + [H],423.7
acetyl,CC(=O)CC(N)CCO,CC(=O)CC([NH])CCO + [H],425.6
methylthio,CSCC(N)CCO,CSCC([NH])CCO + [H],426.1
acetoxy,CC(=O)OCC(N)CCO,CC(=O)OCC([NH])CCO + [H],428.0
carboxy,NC(CCO)CC(=O)O,[NH]C(CCO)CC(=O)O + [H],428.1

substituent,molecule,product,bond dissociation enthalpy (kJ/mol)
cyano,CSC(C#N)NC(=O)c1ccccc1,CS[CH]C#N + [NH]C(=O)c1ccccc1,316.4
nitro,CSC(NC(=O)c1ccccc1)[N+](=O)[O-],CS[CH][N+](=O)[O-] + [NH]C(=O)c1ccccc1,349.9
dimethylamino,CSC(NC(=O)c1ccccc1)N(C)C,CS[CH]N(C)C + [NH]C(=O)c1ccccc1,360.4
amino,CSC(N)NC(=O)c1ccccc1,CS[CH]N + [NH]C(=O)c1ccccc1,365.1
cyclopropyl,CSC(NC(=O)c1ccccc1)C1CC1,CS[CH]C1CC1 + [NH]C(=O)c1ccccc1,370.5
isopropyl,CSC(NC(=O)c1ccccc1)C(C)C,CS[CH]C(C)C + [NH]C(=O)c1ccccc1,376.0
ethyl,CCC(NC(=O)c1ccccc1)SC,CC[CH]SC + [NH]C(=O)c1ccccc1,376.7
hydroxymethyl,CSC(CO)NC(=O)c1ccccc1,CS[CH]CO + [NH]C(=O)c1ccccc1,379.1